Calculated enthalpies of homolysis (gas phase, 298.15 K, machine-learned potential, ±0.5 kcal/mol)

CSc1cscc1CO

| bond | radicals formed | enthalpy of homolysis (kcal/mol) |
| --- | --- | --- |
| C-S | [CH3] + OCc1cscc1[S] | 64.4 |
| C-O | [CH2]c1cscc1SC + [OH] | 82.3 |
| C-H | CSc1cscc1[CH]O + [H] | 83.0 |
| C-S | C[S] + OCc1[c]csc1 | 90.3 |
| C-H | [CH2]Sc1cscc1CO + [H] | 94.7 |
| C-C | CSc1[c]csc1 + [CH2]O | 103.8 |
| O-H | CSc1cscc1C[O] + [H] | 105.9 |
| C-H | CSc1cs[c]c1CO + [H] | 117.1 |
| C-H | CSc1[c]scc1CO + [H] | 118.1 |

CSc1cscc1Cl

| bond | radicals formed | enthalpy of homolysis (kcal/mol) |
| --- | --- | --- |
| C-S | [CH3] + [S]c1cscc1Cl | 66.3 |
| C-S | C[S] + Clc1[c]csc1 | 90.2 |
| C-H | [CH2]Sc1cscc1Cl + [H] | 95.3 |
| C-Cl | CSc1[c]csc1 + [Cl] | 98.5 |
| C-H | CSc1[c]scc1Cl + [H] | 118.5 |
| C-H | CSc1cs[c]c1Cl + [H] | 118.8 |

CSc1cscc1F

| bond | radicals formed | enthalpy of homolysis (kcal/mol) |
| --- | --- | --- |
| C-S | [CH3] + Fc1cscc1[S] | 66.2 |
| C-S | C[S] + Fc1[c]csc1 | 89.9 |
| C-H | [CH2]Sc1cscc1F + [H] | 95.4 |
| C-H | CSc1[c]scc1F + [H] | 118.7 |
| C-H | CSc1cs[c]c1F + [H] | 119.5 |
| C-F | CSc1[c]csc1 + [F] | 125.7 |

CSc1cscc1N

| bond | radicals formed | enthalpy of homolysis (kcal/mol) |
| --- | --- | --- |
| C-S | [CH3] + Nc1cscc1[S] | 63.6 |
| N-H | CSc1cscc1[NH] + [H] | 89.5 |
| C-S | C[S] + Nc1[c]csc1 | 91.5 |
| C-H | [CH2]Sc1cscc1N + [H] | 95.2 |
| C-N | CSc1[c]csc1 + [NH2] | 107.6 |
| C-H | CSc1cs[c]c1N + [H] | 117.9 |
| C-H | CSc1[c]scc1N + [H] | 118.4 |

CSc1cscc1N(C)C

| bond | radicals formed | enthalpy of homolysis (kcal/mol) |
| --- | --- | --- |
| C-S | [CH3] + CN(C)c1cscc1[S] | 65.3 |
| C-N | C[N]c1cscc1SC + [CH3] | 68.5 |
| C-S | C[S] + CN(C)c1[c]csc1 | 88.0 |
| C-H | [CH2]N(C)c1cscc1SC + [H] | 92.4 |
| C-H | [CH2]Sc1cscc1N(C)C + [H] | 94.8 |
| C-N | CSc1[c]csc1 + C[N]C | 97.8 |
| C-H | CSc1cs[c]c1N(C)C + [H] | 117.0 |
| C-H | CSc1[c]scc1N(C)C + [H] | 118.0 |

CSc1cscc1NC(C)=O

| bond | radicals formed | enthalpy of homolysis (kcal/mol) |
| --- | --- | --- |
| C-S | [CH3] + CC(=O)Nc1cscc1[S] | 63.0 |
| C-N | CSc1cscc1[NH] + C[C]=O | 83.9 |
| C-C | CSc1cscc1N[C]=O + [CH3] | 89.2 |
| C-S | C[S] + CC(=O)Nc1[c]csc1 | 91.6 |
| C-H | [CH2]Sc1cscc1NC(C)=O + [H] | 94.9 |
| N-H | CSc1cscc1[N]C(C)=O + [H] | 96.2 |
| C-H | [CH2]C(=O)Nc1cscc1SC + [H] | 97.7 |
| C-N | CSc1[c]csc1 + CC([NH])=O | 115.6 |
| C-H | CSc1cs[c]c1NC(C)=O + [H] | 118.4 |
| C-H | CSc1[c]scc1NC(C)=O + [H] | 118.5 |